# Tautomers (calculated, gas phase, 298.15 K, ±0.014 eV)

tautomer A: tautomer B | ΔH (A to B) (eV) | ΔG (A to B) (eV)
C=C(C)C1CC1=O: C=C(C)C1C=C1O | 0.956 | 0.948
C=C(C)C1CC1=O: CC(C)=C1C=C1O | 1.020 | 0.997
C=C(C)C1CC1=O: CC(C)c1cc1=O | 0.029 | 0.013
C=C(C)C1CC1=O: CC(C)=C1CC1=O | 0.175 | 0.145
C=CCC1CC1=O: C=CCC1C=C1O | 0.957 | 0.934
C=CCC1CC1=O: C=CCC1=C(O)C1 | 0.927 | 0.885
CC#CC1CC1=O: CC#CC1C=C1O | 0.903 | 0.893
CC#CC1CC1=O: CC#CC1=C(O)C1 | 0.766 | 0.755
CC(=O)CC1CC1=O: CC(O)=CC1C=C1O | 1.374 | 1.393
CC(=O)CC1CC1=O: CC(O)=CC1CC1=O | 0.280 | 0.341
CC(=O)CC1CC1=O: CC(=O)CC1=C(O)C1 | 0.774 | 0.775
CC(=O)CC1CC1=O: C=C(O)CC1CC1=O | 0.485 | 0.523
CC(=O)NC1CC1=O: C=C(O)NC1C=C1O | 1.737 | 1.799
CC(=O)NC1CC1=O: C=C(O)NC1=C(O)C1 | 1.886 | 1.906
CC(=O)NC1CC1=O: CC(O)=NC1C=C1O | 1.300 | 1.334
CC(=O)NC1CC1=O: CC(=O)NC1C=C1O | 0.475 | 0.524
CC(C)C1CC1=O: CC(C)C1=C(O)C1 | 0.942 | 0.918
CC(C)C1CC1=O: CC(C)C1C=C1O | 0.977 | 0.967
COC(=O)C1CC1=O: COC(O)=C1CC1=O | 1.150 | 1.143
COC(=O)C1CC1=O: COC(O)=C1C=C1O | 2.560 | 2.525
COC(=O)C1CC1=O: COC(=O)C1=C(O)C1 | 0.937 | 0.918
COC(=O)C1CC1=O: COC(=O)C1C=C1O | 0.909 | 0.894
N#CCC1CC1=O: N#CCC1=C(O)C1 | 0.924 | 0.902
N#CCC1CC1=O: N#CCC1C=C1O | 0.848 | 0.846
NC(=O)C1CC1=O: N=C(O)C1=C(O)C1 | 1.393 | 1.388
NC(=O)C1CC1=O: N=C(O)C1C=C1O | 1.393 | 1.397
NC(=O)C1CC1=O: NC(O)=C1CC1=O | 1.016 | 0.993
NC(=O)C1CC1=O: N=C(O)C1CC1=O | 0.609 | 0.623
NC1CC1=O: NC1=CC1O | 0.475 | 0.467
NC1CC1=O: NC1C=C1O | 0.775 | 0.767
NC1CC1=O: NC1=C(O)C1 | 0.838 | 0.810
NC1CC1=O: N=C1CC1O | 0.262 | 0.261
NCC1CC1=O: NCC1=C(O)C1 | 0.964 | 0.930
NCC1CC1=O: NCC1C=C1O | 0.974 | 0.955
O=C(O)CC1CC1=O: O=C(O)CC1=C(O)C1 | 0.790 | 0.788
O=C(O)CC1CC1=O: O=C(O)CC1C=C1O | 0.738 | 0.770
O=C(O)CC1CC1=O: O=C1CC1C=C(O)O | 0.861 | 0.899
O=C(O)CC1CC1=O: OC(O)=CC1C=C1O | 1.941 | 1.939